Electron affinities of radicals, computed (gas phase, 298.15 K, ±1.9 kJ/mol)

radical	anion	electron affinity (kJ/mol)
CS[CH]C(=O)OCO	CS[CH-]C(=O)OCO	199.0
C=CN1CC[CH]C1=O	C=CN1CC[CH-]C1=O	166.3
[C]#CC(C)CC(C)C	[C-]#CC(C)CC(C)C	286.0
[O]CN1CCC(S)CC1	[O-]CN1CCC(S)CC1	218.5
OCN1CCC([S])CC1	OCN1CCC([S-])CC1	216.7
[O]B(O)CCl	[O-]B(O)CCl	323.0
[C]#CCC(=O)CC#C	[C-]#CCC(=O)CC#C	328.9
C#C[CH]C(=O)CC#C	C#C[CH-]C(=O)CC#C	222.7
CC[CH]C(=O)NCF	CC[CH-]C(=O)NCF	167.4
CCCC(=O)[N]CF	CCCC(=O)[N-]CF	297.1
CCC([O])CNC(C)=O	CCC([O-])CNC(C)=O	252.0
CCC(O)C[N]C(C)=O	CCC(O)C[N-]C(C)=O	294.7
[CH2]C(=O)NCC(O)CC	[CH2-]C(=O)NCC(O)CC	195.3
COCCO[CH]C(=O)O	COCCO[CH-]C(=O)O	156.1
COCCOCC([O])=O	COCCOCC(=O)[O-]	347.4
Fc1ncccc1[S]	Fc1ncccc1[S-]	266.5